Reaction energies (computed, isolated molecules, 298.15 K, ±0.03 eV)

{"reaction": "C1CC2COCC2CN1 + chlorine (ClCl) -> ClC1NCCC2COCC21 + hydrogen chloride (Cl)", "type": "chlorination of a saturated carbon", "reaction_enthalpy_ev": -1.583, "delta_g_ev": -1.564}
{"reaction": "CCCC(=O)SCN + chlorine (ClCl) -> NCSC(=O)CCCCl + hydrogen chloride (Cl)", "type": "chlorination of a saturated carbon", "reaction_enthalpy_ev": -1.156, "delta_g_ev": -1.124}
{"reaction": "BrC1C=C1 + ammonia (N) -> NC1C=C1 + hydrogen bromide (Br)", "type": "exchange of bromine for amino", "reaction_enthalpy_ev": 0.221, "delta_g_ev": 0.246}
{"reaction": "CC#CC=CC=C=O + 1,3-butadiene (C=CC=C) -> CC#CC1CC=CCC1C=C=O", "type": "Diels-Alder reaction with 1,3-butadiene", "reaction_enthalpy_ev": -1.391, "delta_g_ev": -0.752}
{"reaction": "FC(F)(F)C1CSCN1 + methane (C) -> CC1CSCN1 + fluoroform (FC(F)F)", "type": "exchange of groups with methane", "reaction_enthalpy_ev": 0.234, "delta_g_ev": 0.161}
{"reaction": "CCOCS + chlorine (ClCl) -> CC(Cl)OCS + hydrogen chloride (Cl)", "type": "chlorination of a saturated carbon", "reaction_enthalpy_ev": -1.499, "delta_g_ev": -1.457}
{"reaction": "Cn1cnc(S)n1 + nitric acid (O[N+](=O)[O-]) -> Cn1nc(S)nc1[N+](=O)[O-] + water (O)", "type": "nitration of the aromatic ring with nitric acid", "reaction_enthalpy_ev": -0.898, "delta_g_ev": -0.830}
{"reaction": "N#Cc1cnsc1 + chlorine (ClCl) -> N#Cc1csnc1Cl + hydrogen chloride (Cl)", "type": "chlorination of the aromatic ring", "reaction_enthalpy_ev": -1.172, "delta_g_ev": -1.152}
{"reaction": "C=CC(=O)OCC#N + hydrogen ([H][H]) -> CCC(=O)OCC#N", "type": "hydrogenation of the C=C bond", "reaction_enthalpy_ev": -1.337, "delta_g_ev": -0.978}
{"reaction": "propynylcyclopropane (CC#CC1CC1) + methane (C) -> ethynylcyclopropane (C#CC1CC1) + ethane (CC)", "type": "exchange of groups with methane", "reaction_enthalpy_ev": 0.286, "delta_g_ev": 0.298}
{"reaction": "CCc1nc(Cl)cs1 + chlorine (ClCl) -> CCc1nc(Cl)c(Cl)s1 + hydrogen chloride (Cl)", "type": "chlorination of the aromatic ring", "reaction_enthalpy_ev": -1.032, "delta_g_ev": -1.014}